**Geometry, calculated (gas phase, Å, at the energy minimum)**

29
C9H17NO2
C 1.335 0.678 1.369
C 2.973 2.414 0.659
H 0.885 2.405 0.201
H 0.921 0.478 -1.366
H -1.018 1.417 1.978
H 3.812 1.719 0.731
H -1.397 1.170 0.252
H -1.925 -0.012 1.441
H 2.149 -0.042 1.482
N 0.118 -0.058 1.095
H 2.094 1.703 -1.854
C 1.842 0.983 -1.077
H 3.228 3.167 -0.086
C 1.699 1.677 0.270
C 0.186 -1.352 0.723
H -3.348 -1.984 -2.832
C -0.735 -2.136 0.098
H 1.221 1.209 2.319
H 1.116 -1.827 1.019
O -2.036 -0.564 -1.150
H -4.289 -3.293 -2.064
H 2.867 2.916 1.622
C -3.743 -2.372 -1.896
C -1.125 0.678 1.183
H 2.641 0.238 -1.039
O -2.683 -2.711 -1.005
H -0.544 -3.198 0.083
C -1.853 -1.682 -0.707
H -4.392 -1.620 -1.452

Structure: COC(=O)/C=C\N(C)CC(C)C

43
C16H23N3S
C -0.721 1.520 -2.522
C -0.673 -1.788 -1.737
C -1.262 3.731 -1.392
C 2.233 -4.093 4.339
H -0.489 -3.597 2.361
C 0.501 -3.478 2.773
H 4.064 -2.979 4.211
C 0.222 3.317 0.563
H -2.010 4.218 -0.759
C -1.418 1.658 -0.057
H -0.789 -1.688 -3.852
H 1.226 3.421 0.973
H -2.175 2.147 0.578
H -1.521 0.466 -4.219
N 0.992 -1.631 1.169
C -1.360 0.268 -3.159
H -2.629 2.119 -1.747
H 0.053 1.416 1.315
C -1.577 2.231 -1.470
C 1.350 -2.506 2.242
C -0.522 -1.008 -3.041
H 0.399 -0.259 -0.584
N -0.083 -1.920 0.611
C -0.410 -0.981 -0.472
H -0.477 3.812 1.255
H 0.037 -2.620 -1.747
H -1.671 -2.227 -1.672
C 0.120 3.984 -0.798
H 3.252 -1.550 2.333
H 0.893 3.579 -1.454
H -1.345 4.174 -2.385
N -0.071 1.891 0.430
H 0.531 -0.755 -3.188
H -2.347 0.091 -2.729
C 0.949 -4.267 3.822
H 0.246 1.272 -2.081
H 2.573 -4.713 5.156
C 3.071 -3.119 3.810
C 2.626 -2.320 2.762
H 0.298 -5.020 4.242
S -1.882 -0.088 0.132
H -0.504 2.240 -3.314
H 0.300 5.055 -0.698

Structure: c1ccc(/N=N/[C@H]2CCCC[C@@H]3CCCN[C@@H]3S2)cc1

46
C16H24N2O3S
H -3.602 -2.963 -1.817
H -2.518 -2.279 -3.014
C -2.757 -2.286 -1.946
H -1.709 0.303 -2.577
C -0.758 -0.385 -0.820
O -0.562 -1.590 1.569
O -2.403 0.033 1.255
H 4.698 -1.274 2.444
C 1.677 -0.682 -0.843
H 3.072 -2.197 0.806
H -1.768 -2.951 -0.124
H -1.225 -3.773 -1.580
C 3.835 -0.686 2.135
C 0.561 0.327 -1.157
C 1.003 -2.077 -0.872
H 4.127 0.363 2.105
H 0.996 -2.497 0.131
H 4.126 -1.013 0.019
H 1.896 2.504 1.483
C 0.917 2.962 1.439
C -0.421 -1.792 -1.350
H -2.423 4.725 1.249
C -2.008 0.131 -1.538
H -2.391 2.269 1.485
S -1.055 -0.372 1.012
H 0.888 0.470 1.596
C 3.349 -1.140 0.781
H -3.565 -0.922 -0.494
H 3.051 -0.810 2.881
C -3.163 -0.879 -1.504
H 0.542 0.507 -2.234
H 1.516 -2.770 -1.537
C -1.474 4.205 1.302
H -3.963 -0.511 -2.148
H 1.672 4.958 1.285
H 2.483 -0.609 -1.579
C 0.786 4.337 1.324
C -1.536 -2.806 -1.180
H -0.347 -1.616 -2.432
O 2.224 -0.351 0.431
H -2.331 1.089 -1.132
N -0.385 4.975 1.248
N -0.077 0.789 1.652
C -0.235 2.176 1.492
H 0.726 1.286 -0.675
C -1.468 2.822 1.428

Structure: CCO[C@H]1C[C@H]2CCCC[C@]2(S(=O)(=O)Nc2ccncc2)C1

46
C16H24N2O3S
H 3.328 0.682 -3.685
H -1.168 1.718 0.522
C -1.111 0.687 0.881
C -4.921 -2.101 -0.003
H 1.151 1.834 0.497
C 1.376 0.779 0.711
C -0.978 0.694 2.409
H 4.063 1.476 -2.290
N -1.264 -2.281 -0.248
H 2.466 1.234 2.500
C 3.383 2.836 -3.815
H 0.412 1.200 3.974
H -1.063 -0.321 2.788
H -3.503 -1.984 -1.610
O 1.998 1.556 -2.382
S 0.152 -1.724 0.391
H 2.589 2.904 -4.556
H 4.343 2.870 -4.329
H -1.814 1.260 2.823
H -0.291 -0.350 -1.961
C 1.762 0.377 -1.630
H -4.336 -2.473 3.156
H 0.336 2.377 2.677
H -2.041 0.203 0.580
H -1.995 -2.546 2.371
H 2.892 -0.590 -0.029
C -2.800 -2.400 1.671
H 1.701 -0.350 2.525
O 0.158 -2.067 1.776
C -3.644 -2.102 -0.544
C 3.257 1.555 -3.027
O 1.146 -2.248 -0.493
C 0.341 1.304 2.891
C -4.121 -2.366 2.100
C -2.552 -2.249 0.309
H 3.313 3.697 -3.154
N -5.181 -2.219 1.301
C 2.480 0.390 -0.260
H 2.063 -0.492 -2.219
C 1.567 0.685 2.213
H -0.144 1.346 -1.524
H -1.221 -2.355 -1.253
C 0.107 0.080 0.180
H 3.292 1.116 -0.256
C 0.249 0.349 -1.325
H -5.779 -1.989 -0.653

Structure: CCO[C@H]1C[C@@H]2CCCC[C@@]2(S(=O)(=O)Nc2ccncc2)C1

29
C7H16N3O2P
N 0.235 -2.823 -0.322
C 2.206 1.611 1.333
H -0.199 -2.615 1.673
H -2.339 -1.580 1.427
H 1.156 3.940 -0.331
O 1.893 -0.324 -1.084
H -2.262 -2.915 0.272
H 2.645 2.561 1.640
N 0.182 -0.714 1.027
H 0.019 -2.436 -1.231
C 0.804 2.964 -0.664
H 1.166 -0.770 1.248
C -1.866 -1.930 0.509
C -1.548 0.419 -0.260
H -1.688 1.138 -1.064
N 0.753 0.104 -1.218
C -0.068 0.322 0.088
H 1.557 2.524 -1.318
H 1.243 -2.830 -0.241
H -1.755 -1.288 -1.564
P 0.476 1.964 0.840
H 2.802 1.185 0.526
C -0.370 -2.055 0.754
H 2.225 0.952 2.200
O 0.266 0.435 -2.288
H -0.115 3.113 -1.228
H -3.228 -0.826 -0.749
C -2.153 -0.935 -0.610
H -2.036 0.811 0.633

Structure: CP(C)[C@]1([N+](=O)[O-])CCC[C@@H](N)N1